Calculated electron affinities of radicals (gas phase, 298.15 K, ±0.5 kcal/mol)

| radical | anion | electron affinity (kcal/mol) |
| --- | --- | --- |
| [CH2]S(=O)(=O)c1ccc(C)o1 | [CH2-]S(=O)(=O)c1ccc(C)o1 | 55.0 |